# Enthalpies of homolysis (computed, isolated molecules, 298.15 K, ±2 kJ/mol)

## CC(=O)C1CCC([N+](=O)[O-])CC1

bond: radicals formed | enthalpy of homolysis (kJ/mol)
- C-N: CC(=O)C1CC[CH]CC1 + O=[N+][O-] | 263.0
- C-C: C[C]=O + O=[N+]([O-])C1CC[CH]CC1 | 343.8
- C-C: [CH3] + O=[C]C1CCC([N+](=O)[O-])CC1 | 353.7
- C-H: CC(=O)[C]1CCC([N+](=O)[O-])CC1 + [H] | 375.8
- C-H: CC(=O)C1CC[C]([N+](=O)[O-])CC1 + [H] | 395.8
- C-H: [CH2]C(=O)C1CCC([N+](=O)[O-])CC1 + [H] | 401.8
- C-H: CC(=O)C1[CH]CC([N+](=O)[O-])CC1 + [H] | 414.9
- C-H: CC(=O)C1C[CH]C([N+](=O)[O-])CC1 + [H] | 420.7

## CS(=O)(=O)CC(O)(C#N)C(F)(F)F

- C-S: C[S](=O)=O + [CH2]C(O)(C#N)C(F)(F)F | 303.7
- C-S: [CH3] + N#CC(O)(C[S](=O)=O)C(F)(F)F | 314.2
- C-C: CS(=O)(=O)C[C](O)C#N + F[C](F)F | 325.8
- C-C: [CH2]S(C)(=O)=O + N#C[C](O)C(F)(F)F | 344.7
- C-O: CS(=O)(=O)C[C](C#N)C(F)(F)F + [OH] | 368.8
- C-H: CS(=O)(=O)[CH]C(O)(C#N)C(F)(F)F + [H] | 434.5
- C-C: CS(=O)(=O)C[C](O)C(F)(F)F + [C]#N | 436.8
- C-H: [CH2]S(=O)(=O)CC(O)(C#N)C(F)(F)F + [H] | 439.1
- O-H: CS(=O)(=O)CC([O])(C#N)C(F)(F)F + [H] | 490.4
- C-F: CS(=O)(=O)CC(O)(C#N)[C](F)F + [F] | 528.9

## FCC=CC=NC(F)F

- C-H: F[CH]C=CC=NC(F)F + [H] | 336.8
- C-H: FCC=CC=N[C](F)F + [H] | 352.4
- C-N: [N]=CC=CCF + F[CH]F | 357.4
- C-F: [F] + [CH2]C=CC=NC(F)F | 389.0
- C-F: F[CH]N=CC=CCF + [F] | 418.4
- C-H: FCC=C[C]=NC(F)F + [H] | 420.5
- C-C: [CH2]F + [CH]=CC=NC(F)F | 431.7
- C-C: [CH]=CCF + [CH]=NC(F)F | 451.6
- C-H: FCC=[C]C=NC(F)F + [H] | 451.8
- C-H: FC[C]=CC=NC(F)F + [H] | 464.7

## SCC=COc1ccccc1

- C-S: [SH] + [CH2]C=COc1ccccc1 | 247.4
- C-O: [O]C=CCS + [c]1ccccc1 | 317.5
- C-O: [CH]=CCS + [O]c1ccccc1 | 334.4
- C-H: S[CH]C=COc1ccccc1 + [H] | 344.5
- S-H: [S]CC=COc1ccccc1 + [H] | 366.3
- C-C: [CH2]S + [CH]=COc1ccccc1 | 409.8
- C-H: SCC=[C]Oc1ccccc1 + [H] | 456.4
- C-H: SC[C]=COc1ccccc1 + [H] | 467.0
- C-H: SCC=COc1c[c]ccc1 + [H] | 471.4
- C-H: SCC=COc1[c]cccc1 + [H] | 473.6
- C-H: SCC=COc1cc[c]cc1 + [H] | 475.5

## CC1NCC(N(C)C)N1

- C-N: CC1N[CH]CN1 + C[N]C | 316.9
- C-N: C[N]C1CNC(C)N1 + [CH3] | 326.8
- C-C: [CH3] + CN(C)C1CN[CH]N1 | 352.0
- C-H: CC1NC[C](N(C)C)N1 + [H] | 380.4
- C-H: C[C]1NCC(N(C)C)N1 + [H] | 382.4
- C-H: [CH2]N(C)C1CNC(C)N1 + [H] | 387.7
- C-H: CC1N[CH]C(N(C)C)N1 + [H] | 389.9
- N-H: CC1[N]CC(N(C)C)N1 + [H] | 390.0
- N-H: CC1[N]C(N(C)C)CN1 + [H] | 396.7
- C-H: [CH2]C1NCC(N(C)C)N1 + [H] | 429.2

## C#Cc1cc(CO)ccn1

- C-O: C#Cc1cc([CH2])ccn1 + [OH] | 343.0
- C-H: C#Cc1cc([CH]O)ccn1 + [H] | 345.9
- C-C: C#Cc1c[c]ccn1 + [CH2]O | 414.4
- O-H: C#Cc1cc(C[O])ccn1 + [H] | 440.3
- C-H: C#Cc1cc(CO)c[c]n1 + [H] | 449.4
- C-H: C#Cc1cc(CO)[c]cn1 + [H] | 475.9
- C-H: C#Cc1[c]c(CO)ccn1 + [H] | 476.0
- C-H: [C]#Cc1cc(CO)ccn1 + [H] | 554.4
- C-C: [C]#C + OCc1c[c]ncc1 | 557.0